Reaction enthalpies from bond strengths, calculated (isolated molecules, 298.15 K, bond dissociation enthalpies in kJ/mol, from a machine-learned potential, ±3 kJ/mol)

CC(C)c1cc(Cc2ccccc2)no1 + hydrogen fluoride, F → CC(C)F + c1ccc(Cc2ccon2)cc1; broken C-C in CC(C)c1cc(Cc2ccccc2)no1 460, F-H in hydrogen fluoride, F 570; formed C-F in CC(C)F 482, C-H in c1ccc(Cc2ccon2)cc1 495; ΔH 1030 - 977 = 53 kJ/mol